Bond dissociation enthalpies, computed (isolated molecules, 298.15 K, some bonds left out, ±2 kJ/mol):

**NCN1CCOC(C(F)(F)F)C1**

bond	radicals formed	bond dissociation enthalpy (kJ/mol)
C-F	NCN1CCOC([C](F)F)C1 + [F]	533
N-H	[NH]CN1CCOC(C(F)(F)F)C1 + [H]	421
C-H	NCN1C[CH]OC(C(F)(F)F)C1 + [H]	409
C-H	NCN1CCO[C](C(F)(F)F)C1 + [H]	404
C-C	NCN1C[CH]OCC1 + F[C](F)F	402
C-H	NCN1[CH]COC(C(F)(F)F)C1 + [H]	392
C-H	NCN1[CH]C(C(F)(F)F)OCC1 + [H]	391
C-H	N[CH]N1CCOC(C(F)(F)F)C1 + [H]	388
C-N	[NH2] + [CH2]N1CCOC(C(F)(F)F)C1	341
C-N	[CH2]N + FC(F)(F)C1C[N]CCO1	324

**NCN1CCOC(C(N)=O)C1**

bond	radicals formed	bond dissociation enthalpy (kJ/mol)
N-H	[NH]C(=O)C1CN(CN)CCO1 + [H]	488
C-N	NCN1CCOC([C]=O)C1 + [NH2]	429
N-H	[NH]CN1CCOC(C(N)=O)C1 + [H]	421
C-H	NCN1C[CH]OC(C(N)=O)C1 + [H]	410
C-H	NCN1[CH]COC(C(N)=O)C1 + [H]	393
C-H	NCN1[CH]C(C(N)=O)OCC1 + [H]	389
C-H	N[CH]N1CCOC(C(N)=O)C1 + [H]	388
C-C	NCN1C[CH]OCC1 + N[C]=O	366
C-N	[NH2] + [CH2]N1CCOC(C(N)=O)C1	341
C-N	[CH2]N + NC(=O)C1C[N]CCO1	325

**NCN1CCOC(C2CC2)C1**

bond	radicals formed	bond dissociation enthalpy (kJ/mol)
C-H	NCN1CCOC(C2[CH]C2)C1 + [H]	456
C-H	NCN1CCOC([C]2CC2)C1 + [H]	451
N-H	[NH]CN1CCOC(C2CC2)C1 + [H]	424
C-C	NCN1C[CH]OCC1 + [CH]1CC1	411
C-H	NCN1C[CH]OC(C2CC2)C1 + [H]	406
C-H	NCN1CCO[C](C2CC2)C1 + [H]	396
C-H	NCN1[CH]C(C2CC2)OCC1 + [H]	390
C-H	NCN1[CH]COC(C2CC2)C1 + [H]	390
C-H	N[CH]N1CCOC(C2CC2)C1 + [H]	387
C-N	[NH2] + [CH2]N1CCOC(C2CC2)C1	346
C-N	[CH2]N + C1COC(C2CC2)C[N]1	320

**NCN1CCOC(CO)C1**

bond	radicals formed	bond dissociation enthalpy (kJ/mol)
O-H	NCN1CCOC(C[O])C1 + [H]	445
N-H	[NH]CN1CCOC(CO)C1 + [H]	423
C-H	NCN1C[CH]OC(CO)C1 + [H]	411
C-H	NCN1CCO[C](CO)C1 + [H]	405
C-O	[CH2]C1CN(CN)CCO1 + [OH]	402
C-H	NCN1CCOC([CH]O)C1 + [H]	398
C-H	NCN1[CH]C(CO)OCC1 + [H]	392
C-H	NCN1[CH]COC(CO)C1 + [H]	391
C-H	N[CH]N1CCOC(CO)C1 + [H]	389
C-C	NCN1C[CH]OCC1 + [CH2]O	365
C-N	[NH2] + [CH2]N1CCOC(CO)C1	339
C-N	[CH2]N + OCC1C[N]CCO1	321

**NCN1CCOC(N)C1**

bond	radicals formed	bond dissociation enthalpy (kJ/mol)
N-H	[NH]C1CN(CN)CCO1 + [H]	430
N-H	[NH]CN1CCOC(N)C1 + [H]	424
C-H	NCN1C[CH]OC(N)C1 + [H]	405
C-H	NCN1CCO[C](N)C1 + [H]	400
C-H	N[CH]N1CCOC(N)C1 + [H]	387
C-H	NCN1[CH]COC(N)C1 + [H]	387
C-H	NCN1[CH]C(N)OCC1 + [H]	386
C-N	NCN1C[CH]OCC1 + [NH2]	381
C-N	[NH2] + [CH2]N1CCOC(N)C1	339
C-N	[CH2]N + NC1C[N]CCO1	321

**NCN1CCOC(O)C1**

bond	radicals formed	bond dissociation enthalpy (kJ/mol)
O-H	NCN1CCOC([O])C1 + [H]	441
N-H	[NH]CN1CCOC(O)C1 + [H]	423
C-O	NCN1C[CH]OCC1 + [OH]	420
C-H	NCN1C[CH]OC(O)C1 + [H]	405
C-H	NCN1CCO[C](O)C1 + [H]	401
C-H	NCN1[CH]COC(O)C1 + [H]	395
C-H	NCN1[CH]C(O)OCC1 + [H]	393
C-H	N[CH]N1CCOC(O)C1 + [H]	389
C-N	[NH2] + [CH2]N1CCOC(O)C1	344
C-N	[CH2]N + OC1C[N]CCO1	326